Reaction thermochemistry (calculated, gas phase, 298.15 K, ±3 kJ/mol):

{"reaction": "N#CC1C=COC=C1 + hydrogen bromide (Br) ⇌ N#CC1C=COCC1Br", "delta_h_kj_per_mol": -54.4, "gibbs_energy_of_reaction_kj_per_mol": -8.1}
{"reaction": "N#CC1C=COC=C1 + water (O) ⇌ N#CC1C=COCC1O", "delta_h_kj_per_mol": -36.4, "gibbs_energy_of_reaction_kj_per_mol": 12.6}
{"reaction": "C#CCNC(=O)OCC(C)=O + chlorine (ClCl) ⇌ C#CC(Cl)NC(=O)OCC(C)=O + hydrogen chloride (Cl)", "delta_h_kj_per_mol": -115.7, "gibbs_energy_of_reaction_kj_per_mol": -112.9}
{"reaction": "C#CCNC(=O)OCC(C)=O + water (O) ⇌ C#CCNC(=O)OCC(C)(O)O", "delta_h_kj_per_mol": -34.1, "gibbs_energy_of_reaction_kj_per_mol": 15.0}
{"reaction": "CCc1cc(C)cc(C(C)(C)C)c1 + chlorine (ClCl) ⇌ Cc1cc(C(C)Cl)cc(C(C)(C)C)c1 + hydrogen chloride (Cl)", "delta_h_kj_per_mol": -127.4, "gibbs_energy_of_reaction_kj_per_mol": -123.6}
{"reaction": "CCc1cc(C)cc(C(C)(C)C)c1 + chlorine (ClCl) ⇌ CCc1cc(C)c(Cl)c(C(C)(C)C)c1 + hydrogen chloride (Cl)", "delta_h_kj_per_mol": -110.3, "gibbs_energy_of_reaction_kj_per_mol": -104.0}
{"reaction": "OCN=CCCl + chlorine (ClCl) ⇌ OCN=CC(Cl)Cl + hydrogen chloride (Cl)", "delta_h_kj_per_mol": -104.2, "gibbs_energy_of_reaction_kj_per_mol": -103.0}
{"reaction": "OCN=CCCl + methane (C) ⇌ CC=NCO + chloromethane (CCl)", "delta_h_kj_per_mol": 11.4, "gibbs_energy_of_reaction_kj_per_mol": 5.1}
{"reaction": "CSC(O)=CC(=O)CCCO + hydroxylamine (NO) ⇌ CSC(O)=CC(CCCO)=NO + water (O)", "delta_h_kj_per_mol": -15.2, "gibbs_energy_of_reaction_kj_per_mol": -12.5}
{"reaction": "CSC(O)=CC(=O)CCCO + methane (C) ⇌ CCCC(=O)C=C(O)SC + methanol (CO)", "delta_h_kj_per_mol": 28.3, "gibbs_energy_of_reaction_kj_per_mol": 17.4}
{"reaction": "CC(=O)CNC(=O)c1cccc(CN)c1 + chlorine (ClCl) ⇌ CC(=O)CNC(=O)c1cc(Cl)cc(CN)c1 + hydrogen chloride (Cl)", "delta_h_kj_per_mol": -121.2, "gibbs_energy_of_reaction_kj_per_mol": -119.2}
{"reaction": "CC(=O)CNC(=O)c1cccc(CN)c1 + water (O) ⇌ CC(O)(O)CNC(=O)c1cccc(CN)c1", "delta_h_kj_per_mol": -30.3, "gibbs_energy_of_reaction_kj_per_mol": 24.5}